Reaction energies (computed, isolated molecules, 298.15 K, from a machine-learned potential, ±0.03 eV):

reaction: type | reaction enthalpy (eV) | ΔG (eV)
- CC(=O)Cc1cc(C2CC2)no1 + methane, C → acetone, CC(C)=O + Cc1cc(C2CC2)no1: exchange of groups with methane | 0.043 | -0.068
- COC(=O)C1CCCC(C)C1C + chlorine, ClCl → COC(=O)C1CC(Cl)CC(C)C1C + hydrogen chloride, Cl: chlorination of a saturated carbon | -1.383 | -1.354
- CSCCCCC(C)(C)C + chlorine, ClCl → CSCCCC(Cl)C(C)(C)C + hydrogen chloride, Cl: chlorination of a saturated carbon | -1.367 | -1.314
- Nc1c[nH]c2ccccc12 + chlorine, ClCl → Nc1c[nH]c2ccc(Cl)cc12 + hydrogen chloride, Cl: chlorination of the aromatic ring | -1.278 | -1.258
- CCOc1nc(C#N)c(C)c(N(O)C(N)=O)c1F + water, O → CCOc1nc(C#N)c(C)c(NO)c1F + NC(=O)O: hydrolysis of the C(=O)-N bond | -0.068 | -0.149
- COc1nccc(C(C)C)n1 + chlorine, ClCl → COc1nc(Cl)cc(C(C)C)n1 + hydrogen chloride, Cl: chlorination of the aromatic ring | -1.353 | -1.329